# Conformers, computed (isolated molecules, atoms numbered as in the SMILES, hydrogens last, machine-learned potential, ±0.4 kJ/mol)

## CSCC(=O)/C=C\CC1CC1

conformer: shape | relative energy (kJ/mol)
1: C1-S2-C3-C4 65°; S2-C3-C4-O5 -100°; C3-C4-C6-C7 167°; C6-C7-C8-C9 107°; C7-C8-C9-C10 -151° | 0.0
2: C1-S2-C3-C4 -63°; S2-C3-C4-O5 108°; C3-C4-C6-C7 170°; C6-C7-C8-C9 107°; C7-C8-C9-C10 -153° | 1.2
3: C1-S2-C3-C4 -65°; S2-C3-C4-O5 104°; C3-C4-C6-C7 -173°; C6-C7-C8-C9 116°; C7-C8-C9-C10 -85° | 1.7
4: C1-S2-C3-C4 -64°; S2-C3-C4-O5 105°; C3-C4-C6-C7 168°; C6-C7-C8-C9 89°; C7-C8-C9-C10 151° | 2.5
5: C1-S2-C3-C4 -64°; S2-C3-C4-O5 105°; C3-C4-C6-C7 164°; C6-C7-C8-C9 -142°; C7-C8-C9-C10 -152° | 2.5

## CSCC(=O)/C=C/CC=O

1: C1-S2-C3-C4 -61°; S2-C3-C4-O5 110°; C3-C4-C6-C7 174°; C6-C7-C8-C9 124°; C7-C8-C9-O10 1° | 0.0
2: C1-S2-C3-C4 65°; S2-C3-C4-O5 -105°; C3-C4-C6-C7 -180°; C6-C7-C8-C9 109°; C7-C8-C9-O10 118° | 0.8
3: C1-S2-C3-C4 -66°; S2-C3-C4-O5 104°; C3-C4-C6-C7 180°; C6-C7-C8-C9 -20°; C7-C8-C9-O10 118° | 2.9
4: C1-S2-C3-C4 -66°; S2-C3-C4-O5 101°; C3-C4-C6-C7 180°; C6-C7-C8-C9 -17°; C7-C8-C9-O10 2° | 4.3

## CSCC(=O)/C=C/CCO

1: C1-S2-C3-C4 65°; S2-C3-C4-O5 -105°; C3-C4-C6-C7 -179°; C6-C7-C8-C9 109°; C7-C8-C9-O10 -64° | 0.0
2: C1-S2-C3-C4 -66°; S2-C3-C4-O5 96°; C3-C4-C6-C7 0°; C6-C7-C8-C9 121°; C7-C8-C9-O10 61° | 3.9
3: C1-S2-C3-C4 -64°; S2-C3-C4-O5 103°; C3-C4-C6-C7 -178°; C6-C7-C8-C9 122°; C7-C8-C9-O10 64° | 4.1
4: C1-S2-C3-C4 -64°; S2-C3-C4-O5 105°; C3-C4-C6-C7 -177°; C6-C7-C8-C9 1°; C7-C8-C9-O10 -180° | 5.2
5: C1-S2-C3-C4 -66°; S2-C3-C4-O5 96°; C3-C4-C6-C7 1°; C6-C7-C8-C9 126°; C7-C8-C9-O10 60° | 5.3

## CSCC(=O)/C=C\CCO

1: C1-S2-C3-C4 -64°; S2-C3-C4-O5 101°; C3-C4-C6-C7 -158°; C6-C7-C8-C9 -95°; C7-C8-C9-O10 59°; hydrogen bond O10-H···O5 1.95 Å | 0.0
2: C1-S2-C3-C4 -66°; S2-C3-C4-O5 104°; C3-C4-C6-C7 157°; C6-C7-C8-C9 97°; C7-C8-C9-O10 -60°; hydrogen bond O10-H···O5 1.97 Å | 2.1
3: C1-S2-C3-C4 67°; S2-C3-C4-O5 -100°; C3-C4-C6-C7 163°; C6-C7-C8-C9 93°; C7-C8-C9-O10 62° | 9.7
4: C1-S2-C3-C4 -65°; S2-C3-C4-O5 100°; C3-C4-C6-C7 -166°; C6-C7-C8-C9 -87°; C7-C8-C9-O10 -60° | 10.5
5: C1-S2-C3-C4 -65°; S2-C3-C4-O5 101°; C3-C4-C6-C7 -168°; C6-C7-C8-C9 145°; C7-C8-C9-O10 62° | 11.0

## CSCC(=O)/C=C/CCc1ccccc1

1: C1-S2-C3-C4 54°; S2-C3-C4-O5 -104°; C3-C4-C6-C7 -1°; C6-C7-C8-C9 110°; C7-C8-C9-C10 -66° | 0.0
2: C1-S2-C3-C4 -67°; S2-C3-C4-O5 95°; C3-C4-C6-C7 -3°; C6-C7-C8-C9 -116°; C7-C8-C9-C10 -61° | 0.0
3: C1-S2-C3-C4 -65°; S2-C3-C4-O5 96°; C3-C4-C6-C7 2°; C6-C7-C8-C9 118°; C7-C8-C9-C10 59° | 3.4
4: C1-S2-C3-C4 -66°; S2-C3-C4-O5 102°; C3-C4-C6-C7 -178°; C6-C7-C8-C9 116°; C7-C8-C9-C10 63° | 3.5
5: C1-S2-C3-C4 -64°; S2-C3-C4-O5 105°; C3-C4-C6-C7 -177°; C6-C7-C8-C9 0°; C7-C8-C9-C10 -178° | 3.6

## CSCC(=O)/C=C/CN

1: C1-S2-C3-C4 -66°; S2-C3-C4-O5 103°; C3-C4-C6-C7 -178°; C6-C7-C8-N9 5°; C7-C8-N9-H19 -174° | 0.0
2: C1-S2-C3-C4 -64°; S2-C3-C4-O5 105°; C3-C4-C6-C7 -178°; C6-C7-C8-N9 1°; C7-C8-N9-H19 -59° | 0.2
3: C1-S2-C3-C4 -65°; S2-C3-C4-O5 103°; C3-C4-C6-C7 -178°; C6-C7-C8-N9 118°; C7-C8-N9-H19 63° | 2.2
4: C1-S2-C3-C4 65°; S2-C3-C4-O5 -104°; C3-C4-C6-C7 -180°; C6-C7-C8-N9 120°; C7-C8-N9-H19 -54° | 2.5
5: C1-S2-C3-C4 -65°; S2-C3-C4-O5 97°; C3-C4-C6-C7 3°; C6-C7-C8-N9 -3°; C7-C8-N9-H19 174° | 3.8